Deprotonation enthalpies (calculated, gas phase, 298.15 K, from a machine-learned potential, ±0.02 eV)

COC1CCN([N+](=O)[O-])C(=O)C1:

ion formed	atom	deprotonation enthalpy (eV)
COC1[CH-]C(=O)N([N+](=O)[O-])CC1	C	15.147

COC1CCNC(=O)C1:

ion formed	atom	deprotonation enthalpy (eV)
COC1CC[N-]C(=O)C1	N	15.735
COC1[CH-]C(=O)NCC1	C	15.938

CON1CCC(C#N)CC1=O:

ion formed	atom	deprotonation enthalpy (eV)
CON1CCC(C#N)[CH-]C1=O	C	15.500
CON1CC[C-](C#N)CC1=O	C	15.716